# Conformers (calculated, gas phase, atoms numbered as in the SMILES, hydrogens last, from a machine-learned potential, ±0.1 kcal/mol)

## NC[C@@H](Br)CC(F)(F)F

{"conformer": "1", "shape": "H10-N1-C2-C3 75°; N1-C2-C3-Br4 -66°; C2-C3-C5-C6 71°; C3-C5-C6-F7 51°", "delta_e_kcal_per_mol": 0.00}
{"conformer": "2", "shape": "H10-N1-C2-C3 -66°; N1-C2-C3-Br4 -66°; C2-C3-C5-C6 62°; C3-C5-C6-F7 49°", "delta_e_kcal_per_mol": 0.39}
{"conformer": "3", "shape": "H10-N1-C2-C3 -70°; N1-C2-C3-Br4 63°; C2-C3-C5-C6 69°; C3-C5-C6-F7 50°", "delta_e_kcal_per_mol": 0.66}
{"conformer": "4", "shape": "H10-N1-C2-C3 -60°; N1-C2-C3-Br4 59°; C2-C3-C5-C6 158°; C3-C5-C6-F7 -56°", "delta_e_kcal_per_mol": 1.30}
{"conformer": "5", "shape": "H10-N1-C2-C3 -68°; N1-C2-C3-Br4 64°; C2-C3-C5-C6 161°; C3-C5-C6-F7 -55°", "delta_e_kcal_per_mol": 1.53}

## NC[C@@H](Br)CC(N)=O

{"conformer": "1", "shape": "H9-N1-C2-C3 -56°; N1-C2-C3-Br4 -180°; C2-C3-C5-C6 -43°; C3-C5-C6-N7 -86°; C5-C6-N7-H16 16°", "delta_e_kcal_per_mol": 0.00}
{"conformer": "2", "shape": "H9-N1-C2-C3 -173°; N1-C2-C3-Br4 -66°; C2-C3-C5-C6 170°; C3-C5-C6-N7 133°; C5-C6-N7-H16 -174°", "delta_e_kcal_per_mol": 0.14}
{"conformer": "3", "shape": "H9-N1-C2-C3 58°; N1-C2-C3-Br4 60°; C2-C3-C5-C6 170°; C3-C5-C6-N7 125°; C5-C6-N7-H16 -19°", "delta_e_kcal_per_mol": 0.32}
{"conformer": "4", "shape": "H9-N1-C2-C3 -63°; N1-C2-C3-Br4 -172°; C2-C3-C5-C6 80°; C3-C5-C6-N7 -152°; C5-C6-N7-H16 22°", "delta_e_kcal_per_mol": 0.68}
{"conformer": "5", "shape": "H9-N1-C2-C3 -66°; N1-C2-C3-Br4 -64°; C2-C3-C5-C6 66°; C3-C5-C6-N7 -155°; C5-C6-N7-H16 -171°", "delta_e_kcal_per_mol": 0.99}

## NC[C@@H](Br)C[C@@H]1CO1

{"conformer": "1", "shape": "H9-N1-C2-C3 68°; N1-C2-C3-Br4 179°; C2-C3-C5-C6 -50°; C3-C5-C6-C7 151°", "delta_e_kcal_per_mol": 0.00}
{"conformer": "2", "shape": "H9-N1-C2-C3 -68°; N1-C2-C3-Br4 67°; C2-C3-C5-C6 -54°; C3-C5-C6-C7 150°", "delta_e_kcal_per_mol": 0.41}
{"conformer": "3", "shape": "H9-N1-C2-C3 59°; N1-C2-C3-Br4 61°; C2-C3-C5-C6 176°; C3-C5-C6-C7 -88°", "delta_e_kcal_per_mol": 0.96}
{"conformer": "4", "shape": "H9-N1-C2-C3 -178°; N1-C2-C3-Br4 -68°; C2-C3-C5-C6 62°; C3-C5-C6-C7 -98°", "delta_e_kcal_per_mol": 1.09}
{"conformer": "5", "shape": "H9-N1-C2-C3 57°; N1-C2-C3-Br4 -64°; C2-C3-C5-C6 62°; C3-C5-C6-C7 135°", "delta_e_kcal_per_mol": 1.25}

## NC[C@@H](Br)C[C@H]1CO1

{"conformer": "1", "shape": "H9-N1-C2-C3 59°; N1-C2-C3-Br4 61°; C2-C3-C5-C6 172°; C3-C5-C6-C7 -139°", "delta_e_kcal_per_mol": 0.00}
{"conformer": "2", "shape": "H9-N1-C2-C3 -173°; N1-C2-C3-Br4 -67°; C2-C3-C5-C6 172°; C3-C5-C6-C7 -138°", "delta_e_kcal_per_mol": 0.10}
{"conformer": "3", "shape": "H9-N1-C2-C3 -69°; N1-C2-C3-Br4 65°; C2-C3-C5-C6 66°; C3-C5-C6-C7 -151°", "delta_e_kcal_per_mol": 0.41}
{"conformer": "4", "shape": "H9-N1-C2-C3 -62°; N1-C2-C3-Br4 -64°; C2-C3-C5-C6 171°; C3-C5-C6-C7 -140°", "delta_e_kcal_per_mol": 0.49}
{"conformer": "5", "shape": "H9-N1-C2-C3 174°; N1-C2-C3-Br4 65°; C2-C3-C5-C6 174°; C3-C5-C6-C7 101°", "delta_e_kcal_per_mol": 0.75}

## NC[C@@H](Br)CCCO

{"conformer": "1", "shape": "H9-N1-C2-C3 -59°; N1-C2-C3-Br4 61°; C2-C3-C5-C6 -180°; C3-C5-C6-C7 -53°; C5-C6-C7-O8 -53°", "delta_e_kcal_per_mol": 0.00}
{"conformer": "2", "shape": "H9-N1-C2-C3 -57°; N1-C2-C3-Br4 172°; C2-C3-C5-C6 179°; C3-C5-C6-C7 -53°; C5-C6-C7-O8 -54°", "delta_e_kcal_per_mol": 0.59}
{"conformer": "3", "shape": "H9-N1-C2-C3 -61°; N1-C2-C3-Br4 -63°; C2-C3-C5-C6 180°; C3-C5-C6-C7 -63°; C5-C6-C7-O8 66°", "delta_e_kcal_per_mol": 0.66}
{"conformer": "4", "shape": "H9-N1-C2-C3 177°; N1-C2-C3-Br4 68°; C2-C3-C5-C6 -55°; C3-C5-C6-C7 -175°; C5-C6-C7-O8 -62°", "delta_e_kcal_per_mol": 0.75}
{"conformer": "5", "shape": "H9-N1-C2-C3 -59°; N1-C2-C3-Br4 60°; C2-C3-C5-C6 173°; C3-C5-C6-C7 179°; C5-C6-C7-O8 63°", "delta_e_kcal_per_mol": 0.85}

## NC[C@@H](Br)CCF

{"conformer": "1", "shape": "H8-N1-C2-C3 -59°; N1-C2-C3-Br4 60°; C2-C3-C5-C6 172°; C3-C5-C6-F7 -61°", "delta_e_kcal_per_mol": 0.00}
{"conformer": "2", "shape": "H8-N1-C2-C3 -67°; N1-C2-C3-Br4 65°; C2-C3-C5-C6 172°; C3-C5-C6-F7 -62°", "delta_e_kcal_per_mol": 0.30}
{"conformer": "3", "shape": "H8-N1-C2-C3 58°; N1-C2-C3-Br4 -64°; C2-C3-C5-C6 171°; C3-C5-C6-F7 -61°", "delta_e_kcal_per_mol": 0.44}
{"conformer": "4", "shape": "H8-N1-C2-C3 -154°; N1-C2-C3-Br4 179°; C2-C3-C5-C6 -54°; C3-C5-C6-F7 74°", "delta_e_kcal_per_mol": 0.50}
{"conformer": "5", "shape": "H8-N1-C2-C3 -76°; N1-C2-C3-Br4 173°; C2-C3-C5-C6 170°; C3-C5-C6-F7 -60°", "delta_e_kcal_per_mol": 0.88}